## Tautomers (computed, isolated molecules, 298.15 K, machine-learned potential, ±2 kJ/mol)

tautomer A,tautomer B,ΔH (A to B) (kJ/mol),ΔG (A to B) (kJ/mol)
NC(=O)CCCCCC(N)=O,N=C(O)CCCCCC(=N)O,112,111
NC(=O)CCCCCC(N)=O,N=C(O)CCCCC=C(N)O,154,157
NC(=O)CCCCCC(N)=O,NC(=O)CCCCC=C(N)O,96,97
NC(=O)CCCCCC(N)=O,NC(O)=CCCCC=C(N)O,200,201